Computed bond dissociation enthalpy by substituent (gas phase, 298.15 K, machine-learned potential, ±0.5 kcal/mol)

{"substituent": "H", "molecule": "CC(=O)OCC1CC1", "product": "CC([O])=O + [CH2]C1CC1", "bond_dissociation_enthalpy_kcal_per_mol": 86.5}
{"substituent": "cyclopropyl", "molecule": "O=C(CC1CC1)OCC1CC1", "product": "[O]C(=O)CC1CC1 + [CH2]C1CC1", "bond_dissociation_enthalpy_kcal_per_mol": 86.7}
{"substituent": "ethyl", "molecule": "CCCC(=O)OCC1CC1", "product": "CCCC([O])=O + [CH2]C1CC1", "bond_dissociation_enthalpy_kcal_per_mol": 86.8}
{"substituent": "phenyl", "molecule": "O=C(Cc1ccccc1)OCC1CC1", "product": "[O]C(=O)Cc1ccccc1 + [CH2]C1CC1", "bond_dissociation_enthalpy_kcal_per_mol": 86.9}
{"substituent": "methyl", "molecule": "CCC(=O)OCC1CC1", "product": "CCC([O])=O + [CH2]C1CC1", "bond_dissociation_enthalpy_kcal_per_mol": 86.9}
{"substituent": "vinyl", "molecule": "C=CCC(=O)OCC1CC1", "product": "C=CCC([O])=O + [CH2]C1CC1", "bond_dissociation_enthalpy_kcal_per_mol": 87.2}
{"substituent": "mercapto", "molecule": "O=C(CS)OCC1CC1", "product": "[O]C(=O)CS + [CH2]C1CC1", "bond_dissociation_enthalpy_kcal_per_mol": 87.3}
{"substituent": "ethynyl", "molecule": "C#CCC(=O)OCC1CC1", "product": "C#CCC([O])=O + [CH2]C1CC1", "bond_dissociation_enthalpy_kcal_per_mol": 87.4}
{"substituent": "methoxycarbonyl", "molecule": "COC(=O)CC(=O)OCC1CC1", "product": "COC(=O)CC([O])=O + [CH2]C1CC1", "bond_dissociation_enthalpy_kcal_per_mol": 88.4}
{"substituent": "hydroxymethyl", "molecule": "O=C(CCO)OCC1CC1", "product": "[O]C(=O)CCO + [CH2]C1CC1", "bond_dissociation_enthalpy_kcal_per_mol": 88.8}
{"substituent": "formyl", "molecule": "O=CCC(=O)OCC1CC1", "product": "[O]C(=O)CC=O + [CH2]C1CC1", "bond_dissociation_enthalpy_kcal_per_mol": 88.9}
{"substituent": "fluoro", "molecule": "O=C(CF)OCC1CC1", "product": "[O]C(=O)CF + [CH2]C1CC1", "bond_dissociation_enthalpy_kcal_per_mol": 89.2}
{"substituent": "carbamoyl", "molecule": "NC(=O)CC(=O)OCC1CC1", "product": "NC(=O)CC([O])=O + [CH2]C1CC1", "bond_dissociation_enthalpy_kcal_per_mol": 89.5}
{"substituent": "cyano", "molecule": "N#CCC(=O)OCC1CC1", "product": "N#CCC([O])=O + [CH2]C1CC1", "bond_dissociation_enthalpy_kcal_per_mol": 89.8}
{"substituent": "hydroxy", "molecule": "O=C(CO)OCC1CC1", "product": "[O]C(=O)CO + [CH2]C1CC1", "bond_dissociation_enthalpy_kcal_per_mol": 90.5}
{"substituent": "methylsulfonyl", "molecule": "CS(=O)(=O)CC(=O)OCC1CC1", "product": "CS(=O)(=O)CC([O])=O + [CH2]C1CC1", "bond_dissociation_enthalpy_kcal_per_mol": 90.7}
{"substituent": "methylsulfonyloxy", "molecule": "CS(=O)(=O)OCC(=O)OCC1CC1", "product": "CS(=O)(=O)OCC([O])=O + [CH2]C1CC1", "bond_dissociation_enthalpy_kcal_per_mol": 90.9}
{"substituent": "phosphono", "molecule": "O=C(CP(=O)(O)O)OCC1CC1", "product": "[O]C(=O)CP(=O)(O)O + [CH2]C1CC1", "bond_dissociation_enthalpy_kcal_per_mol": 91.2}
{"substituent": "nitro", "molecule": "O=C(C[N+](=O)[O-])OCC1CC1", "product": "[O]C(=O)C[N+](=O)[O-] + [CH2]C1CC1", "bond_dissociation_enthalpy_kcal_per_mol": 91.2}
{"substituent": "phosphonooxy", "molecule": "O=C(COP(=O)(O)O)OCC1CC1", "product": "[O]C(=O)COP(=O)(O)O + [CH2]C1CC1", "bond_dissociation_enthalpy_kcal_per_mol": 92.8}

{"substituent": "tert-butyl", "molecule": "COc1cccc(C(C)(C)C)c1", "product": "COc1[c]c(C(C)(C)C)ccc1 + [H]", "bond_dissociation_enthalpy_kcal_per_mol": 111.2}
{"substituent": "isopropyl", "molecule": "COc1cccc(C(C)C)c1", "product": "COc1[c]c(C(C)C)ccc1 + [H]", "bond_dissociation_enthalpy_kcal_per_mol": 111.9}
{"substituent": "methylthio", "molecule": "COc1cccc(SC)c1", "product": "COc1[c]c(SC)ccc1 + [H]", "bond_dissociation_enthalpy_kcal_per_mol": 112.3}
{"substituent": "4-methoxyphenyl", "molecule": "COc1ccc(-c2cccc(OC)c2)cc1", "product": "COc1[c]c(-c2ccc(OC)cc2)ccc1 + [H]", "bond_dissociation_enthalpy_kcal_per_mol": 112.4}
{"substituent": "phenyl", "molecule": "COc1cccc(-c2ccccc2)c1", "product": "COc1[c]c(-c2ccccc2)ccc1 + [H]", "bond_dissociation_enthalpy_kcal_per_mol": 112.5}
{"substituent": "methyl", "molecule": "COc1cccc(C)c1", "product": "COc1[c]c(C)ccc1 + [H]", "bond_dissociation_enthalpy_kcal_per_mol": 112.5}
{"substituent": "H", "molecule": "COc1ccccc1 (anisole)", "product": "COc1[c]cccc1 + [H]", "bond_dissociation_enthalpy_kcal_per_mol": 112.5}
{"substituent": "acetyl", "molecule": "COc1cccc(C(C)=O)c1", "product": "COc1[c]c(C(C)=O)ccc1 + [H]", "bond_dissociation_enthalpy_kcal_per_mol": 112.7}
{"substituent": "aminomethyl", "molecule": "COc1cccc(CN)c1", "product": "COc1[c]c(CN)ccc1 + [H]", "bond_dissociation_enthalpy_kcal_per_mol": 112.7}
{"substituent": "acetoxy", "molecule": "COc1cccc(OC(C)=O)c1", "product": "COc1[c]c(OC(C)=O)ccc1 + [H]", "bond_dissociation_enthalpy_kcal_per_mol": 112.8}
{"substituent": "cyclopropyl", "molecule": "COc1cccc(C2CC2)c1", "product": "COc1[c]c(C2CC2)ccc1 + [H]", "bond_dissociation_enthalpy_kcal_per_mol": 112.8}
{"substituent": "benzyl", "molecule": "COc1cccc(Cc2ccccc2)c1", "product": "COc1[c]c(Cc2ccccc2)ccc1 + [H]", "bond_dissociation_enthalpy_kcal_per_mol": 112.9}
{"substituent": "methoxy", "molecule": "COc1cccc(OC)c1", "product": "COc1[c]c(OC)ccc1 + [H]", "bond_dissociation_enthalpy_kcal_per_mol": 113.2}
{"substituent": "hydroxymethyl", "molecule": "COc1cccc(CO)c1", "product": "COc1[c]c(CO)ccc1 + [H]", "bond_dissociation_enthalpy_kcal_per_mol": 113.3}
{"substituent": "chloro", "molecule": "COc1cccc(Cl)c1", "product": "COc1[c]c(Cl)ccc1 + [H]", "bond_dissociation_enthalpy_kcal_per_mol": 114.4}
{"substituent": "cyano", "molecule": "COc1cccc(C#N)c1", "product": "COc1[c]c(C#N)ccc1 + [H]", "bond_dissociation_enthalpy_kcal_per_mol": 114.5}
{"substituent": "methylsulfonyl", "molecule": "COc1cccc(S(C)(=O)=O)c1", "product": "COc1[c]c(S(C)(=O)=O)ccc1 + [H]", "bond_dissociation_enthalpy_kcal_per_mol": 114.5}
{"substituent": "fluoro", "molecule": "COc1cccc(F)c1", "product": "COc1[c]c(F)ccc1 + [H]", "bond_dissociation_enthalpy_kcal_per_mol": 115.4}